# Bond dissociation enthalpies (computed, gas phase, 298.15 K, from a machine-learned potential, ±2 kJ/mol)

## c1cnc2c(c1)CCN2

| bond | radicals formed | bond dissociation enthalpy (kJ/mol) |
| --- | --- | --- |
| C-H | [c]1cnc2c(c1)CCN2 + hydrogen atom, [H] | 478 |
| C-H | [c]1ccc2c(n1)NCC2 + hydrogen atom, [H] | 453 |
| C-H | [c]1ccnc2c1CCN2 + hydrogen atom, [H] | 468 |
| C-H | [CH]1CNc2ncccc21 + hydrogen atom, [H] | 351 |
| C-H | [CH]1Cc2cccnc2N1 + hydrogen atom, [H] | 379 |
| N-H | c1cnc2c(c1)CC[N]2 + hydrogen atom, [H] | 377 |

## Oc1cnc(O)nn1

| bond | radicals formed | bond dissociation enthalpy (kJ/mol) |
| --- | --- | --- |
| C-O | hydroxyl radical, [OH] + Oc1nc[c]nn1 | 480 |
| C-O | Oc1cn[c]nn1 + hydroxyl radical, [OH] | 493 |
| O-H | [O]c1cnc(O)nn1 + hydrogen atom, [H] | 399 |
| C-H | Oc1[c]nc(O)nn1 + hydrogen atom, [H] | 445 |
| O-H | [O]c1ncc(O)nn1 + hydrogen atom, [H] | 412 |

## Cc1nccc(C=O)n1

| bond | radicals formed | bond dissociation enthalpy (kJ/mol) |
| --- | --- | --- |
| C-C | methyl radical, [CH3] + O=Cc1ccn[c]n1 | 433 |
| C-C | Cc1n[c]ccn1 + formyl radical, [CH]=O | 383 |
| C-H | [CH2]c1nccc(C=O)n1 + hydrogen atom, [H] | 387 |
| C-H | Cc1n[c]cc(C=O)n1 + hydrogen atom, [H] | 447 |
| C-H | Cc1nc[c]c(C=O)n1 + hydrogen atom, [H] | 488 |
| C-H | Cc1nccc([C]=O)n1 + hydrogen atom, [H] | 392 |